## Electron affinities of radicals (calculated, gas phase, 298.15 K, ±0.5 kcal/mol)

radical: anion | electron affinity (kcal/mol)
- CCC1=CC=C(C(C)(C)C)[N]1: CCc1ccc(C(C)(C)C)[n-]1 | 47.2
- CCC1=CC=C(C(C)C)[N]1: CCc1ccc(C(C)C)[n-]1 | 46.3